# Computed reaction enthalpies from bond strengths (gas phase, 298.15 K, bond dissociation enthalpies in kJ/mol, ±2 kJ/mol)

CC(=O)NCS(C)=O + water (O) → methanol (CO) + CS(=O)CNC=O
Broken: C-C in CC(=O)NCS(C)=O 376, O-H in water (O) 496
Formed: C-O in methanol (CO) 384, C-H in CS(=O)CNC=O 398
ΔH = 872 - 782 = 90 kJ/mol

CCc1ccc(-c2ccc(Cl)cc2)o1 + methane (C) → CCc1ccc(-c2ccc(C)cc2)o1 + hydrogen chloride (Cl)
Broken: C-Cl in CCc1ccc(-c2ccc(Cl)cc2)o1 407, C-H in methane (C) 438
Formed: C-C in CCc1ccc(-c2ccc(C)cc2)o1 433, Cl-H in hydrogen chloride (Cl) 431
ΔH = 845 - 864 = -19 kJ/mol

CS(=O)(=O)OCC(=O)NCCN + chloromethane (CCl) → ethylamine (CCN) + CS(=O)(=O)OCC(=O)NCCl
Broken: C-C in CS(=O)(=O)OCC(=O)NCCN 323, C-Cl in chloromethane (CCl) 350
Formed: C-C in ethylamine (CCN) 345, C-Cl in CS(=O)(=O)OCC(=O)NCCl 325
ΔH = 673 - 670 = 3 kJ/mol

CC(=O)c1nccc(C(N)=O)n1 + hydrogen bromide (Br) → bromomethane (CBr) + NC(=O)c1ccnc(C=O)n1
Broken: C-C in CC(=O)c1nccc(C(N)=O)n1 367, Br-H in hydrogen bromide (Br) 365
Formed: C-Br in bromomethane (CBr) 294, C-H in NC(=O)c1ccnc(C=O)n1 387
ΔH = 732 - 681 = 51 kJ/mol